Reaction enthalpies from bond strengths (computed, isolated molecules, 298.15 K, bond dissociation enthalpies in kJ/mol, ±2 kJ/mol)

N#COc1cn[nH]c1 + Cl -> N#COc1cn[nH]c1Cl + [H][H]; broken C-H in N#COc1cn[nH]c1 511, Cl-H in Cl 431; formed C-Cl in N#COc1cn[nH]c1Cl 421, H-H in [H][H] 435; ΔH 942 - 856 = 86 kJ/mol